Heats of reaction, computed (isolated molecules, 298.15 K, from a machine-learned potential, ±0.9 kcal/mol):

reaction: ΔH (kcal/mol), ΔG (kcal/mol), log10 K
CCC(NC(=O)c1ccccc1)C(=O)OC + water (O) = CCC(NC(=O)c1ccccc1)C(=O)O + methanol (CO): 5.3, 4.1, -3.0
CCC(NC(=O)c1ccccc1[N+](=O)[O-])C(=O)O + water (O) = CCC(NC(=O)c1ccccc1)C(=O)O + nitric acid (O[N+](=O)[O-]): 23.2, 21.6, -15.9
CCC(N)C(=O)O + benzoic acid (O=C(O)c1ccccc1) = CCC(NC(=O)c1ccccc1)C(=O)O + water (O): -6.0, -3.7, 2.7
O=C(NC(CCCl)C(=O)O)c1ccccc1 + hydrogen chloride (Cl) = CCC(NC(=O)c1ccccc1)C(=O)O + chlorine (ClCl): 29.0, 27.1, -19.9
CCC(NC(=O)c1ccc(Cl)cc1)C(=O)O + hydrogen chloride (Cl) = CCC(NC(=O)c1ccccc1)C(=O)O + chlorine (ClCl): 29.3, 28.7, -21.0
CCC(NC(=O)c1ccc([N+](=O)[O-])cc1)C(=O)O + water (O) = CCC(NC(=O)c1ccccc1)C(=O)O + nitric acid (O[N+](=O)[O-]): 29.6, 28.0, -20.5
CC(Cl)C(NC(=O)c1ccccc1)C(=O)O + hydrogen chloride (Cl) = CCC(NC(=O)c1ccccc1)C(=O)O + chlorine (ClCl): 30.7, 29.6, -21.7
CCC(NC(=O)c1ccccc1Cl)C(=O)O + hydrogen chloride (Cl) = CCC(NC(=O)c1ccccc1)C(=O)O + chlorine (ClCl): 26.8, 25.9, -19.0
CCC(NC(=O)c1ccc(Cl)cc1)C(=O)OC + hydrogen chloride (Cl) = CCC(NC(=O)c1ccccc1)C(=O)OC + chlorine (ClCl): 29.1, 28.6, -21.0
CCC(NC(=O)c1ccccc1Cl)C(=O)OC + hydrogen chloride (Cl) = CCC(NC(=O)c1ccccc1)C(=O)OC + chlorine (ClCl): 25.9, 25.0, -18.3
CCC(NC(=O)c1ccc([N+](=O)[O-])cc1)C(=O)OC + water (O) = CCC(NC(=O)c1ccccc1)C(=O)OC + nitric acid (O[N+](=O)[O-]): 29.7, 28.2, -20.7
ethane (CC) + COC(=O)C(C)NC(=O)c1ccccc1 = CCC(NC(=O)c1ccccc1)C(=O)OC + methane (C): -3.3, -2.2, 1.6
CCC(NC(=O)c1ccccc1)C(=O)O + methanol (CO) = CCC(NC(=O)c1ccccc1)C(=O)OC + water (O): -5.3, -4.1, 3.0
COC(=O)C(CCCl)NC(=O)c1ccccc1 + hydrogen chloride (Cl) = CCC(NC(=O)c1ccccc1)C(=O)OC + chlorine (ClCl): 27.9, 27.2, -19.9
CCC(NC(=O)c1cccc([N+](=O)[O-])c1)C(=O)OC + water (O) = CCC(NC(=O)c1ccccc1)C(=O)OC + nitric acid (O[N+](=O)[O-]): 30.0, 28.3, -20.7
CCC(NC(=O)c1ccccc1)C(=O)OCCl + hydrogen chloride (Cl) = CCC(NC(=O)c1ccccc1)C(=O)OC + chlorine (ClCl): 28.1, 27.0, -19.8
CCC(NC(=O)c1cccc([N+](=O)[O-])c1)C(C)(C)C + water (O) = CCC(NC(=O)c1ccccc1)C(C)(C)C + nitric acid (O[N+](=O)[O-]): 30.3, 28.7, -21.0
CCC(NC(=O)c1ccccc1[N+](=O)[O-])C(C)(C)C + water (O) = CCC(NC(=O)c1ccccc1)C(C)(C)C + nitric acid (O[N+](=O)[O-]): 25.6, 23.8, -17.4
ethane (CC) + CCC(NC(=O)c1ccccc1)C(C)C = CCC(NC(=O)c1ccccc1)C(C)(C)C + methane (C): -4.9, -3.4, 2.5
CCC(N)C(C)(C)C + benzoic acid (O=C(O)c1ccccc1) = CCC(NC(=O)c1ccccc1)C(C)(C)C + water (O): -6.8, -4.9, 3.6
neopentane (CC(C)(C)C) + CCCNC(=O)c1ccccc1 = CCC(NC(=O)c1ccccc1)C(C)(C)C + methane (C): -3.8, -2.3, 1.7
CCC(NC(=O)c1cccc(Cl)c1)C(C)(C)C + hydrogen chloride (Cl) = CCC(NC(=O)c1ccccc1)C(C)(C)C + chlorine (ClCl): 29.2, 28.5, -20.9
CCC(Cl)(NC(=O)c1ccccc1)C(C)(C)C + hydrogen chloride (Cl) = CCC(NC(=O)c1ccccc1)C(C)(C)C + chlorine (ClCl): 27.9, 26.0, -19.1
CCC(NC(=O)c1ccc(Cl)cc1)C(C)(C)C + hydrogen chloride (Cl) = CCC(NC(=O)c1ccccc1)C(C)(C)C + chlorine (ClCl): 29.3, 28.7, -21.0
O=C(NC(CCCl)C(F)(F)F)c1ccccc1 + hydrogen chloride (Cl) = CCC(NC(=O)c1ccccc1)C(F)(F)F + chlorine (ClCl): 27.2, 26.7, -19.6
CCC(NC(=O)c1cccc(Cl)c1)C(F)(F)F + hydrogen chloride (Cl) = CCC(NC(=O)c1ccccc1)C(F)(F)F + chlorine (ClCl): 28.8, 28.1, -20.6
CCC(NC(=O)c1cccc([N+](=O)[O-])c1)C(F)(F)F + water (O) = CCC(NC(=O)c1ccccc1)C(F)(F)F + nitric acid (O[N+](=O)[O-]): 29.4, 27.7, -20.3
CCC(NC(=O)c1ccc([N+](=O)[O-])cc1)C(F)(F)F + water (O) = CCC(NC(=O)c1ccccc1)C(F)(F)F + nitric acid (O[N+](=O)[O-]): 29.1, 27.5, -20.2
ethane (CC) + CC(NC(=O)c1ccccc1)C(F)(F)F = CCC(NC(=O)c1ccccc1)C(F)(F)F + methane (C): -3.0, -2.0, 1.5
CC(Cl)C(NC(=O)c1ccccc1)C(F)(F)F + hydrogen chloride (Cl) = CCC(NC(=O)c1ccccc1)C(F)(F)F + chlorine (ClCl): 29.3, 28.2, -20.7
CCC(NC(=O)c1ccc(Cl)cc1)C(F)(F)F + hydrogen chloride (Cl) = CCC(NC(=O)c1ccccc1)C(F)(F)F + chlorine (ClCl): 29.1, 28.5, -20.9
CCC(N)C(F)(F)F + benzoic acid (O=C(O)c1ccccc1) = CCC(NC(=O)c1ccccc1)C(F)(F)F + water (O): -3.3, -1.5, 1.1